Conformers, calculated (gas phase, atoms numbered as in the SMILES, hydrogens last, from a machine-learned potential, ±0.004 eV)

CC[C@H]1C=CCC[C@@H]1OC(C)=O:

| conformer | shape | ΔE (eV) |
| --- | --- | --- |
| 1 | C1-C2-C3-C4 68°; C7-C8-O9-C10 83°; C8-O9-C10-C11 -179° | 0.000 |
| 2 | C1-C2-C3-C4 -61°; C7-C8-O9-C10 84°; C8-O9-C10-C11 -179° | 0.000 |
| 3 | C1-C2-C3-C4 177°; C7-C8-O9-C10 85°; C8-O9-C10-C11 -180° | 0.032 |
| 4 | C1-C2-C3-C4 -67°; C7-C8-O9-C10 82°; C8-O9-C10-C11 -179° | 0.085 |
| 5 | C1-C2-C3-C4 69°; C7-C8-O9-C10 -62°; C8-O9-C10-C11 180° | 0.122 |

CC[C@H]1C=CCC[C@H]1OC(F)(F)F:

| conformer | shape | ΔE (eV) |
| --- | --- | --- |
| 1 | C1-C2-C3-C4 174°; C7-C8-O9-C10 -90°; C8-O9-C10-F11 -180° | 0.000 |
| 2 | C1-C2-C3-C4 69°; C7-C8-O9-C10 -102°; C8-O9-C10-F11 57° | 0.013 |
| 3 | C1-C2-C3-C4 62°; C7-C8-O9-C10 -105°; C8-O9-C10-F11 178° | 0.017 |
| 4 | C1-C2-C3-C4 151°; C7-C8-O9-C10 -134°; C8-O9-C10-F11 -55° | 0.065 |
| 5 | C1-C2-C3-C4 -67°; C7-C8-O9-C10 -140°; C8-O9-C10-F11 63° | 0.066 |